# Calculated electron affinities of radicals (isolated molecules, 298.15 K, from a machine-learned potential, ±0.02 eV)

radical: anion, electron affinity (eV)
- CSc1cccc([N]CCO)c1: CSc1cccc([N-]CCO)c1, 2.118
- CSc1cccc(NCC[O])c1: CSc1cccc(NCC[O-])c1, 2.515